**Conformers of OB(O)[C@H]1C=C(Cc2ccccc2)C1, calculated (isolated molecules, atoms numbered as in the SMILES, hydrogens last, from a machine-learned potential, ±0.1 kcal/mol)**

conformer	shape	energy above the lowest (kcal/mol)
1	H15-O1-B2-O3 -180°; O1-B2-O3-H16 0°; O1-B2-C4-C5 -40°; C5-C6-C7-C8 107°; C6-C7-C8-C9 -73°	0.00
2	H15-O1-B2-O3 0°; O1-B2-O3-H16 1°; O1-B2-C4-C5 145°; C5-C6-C7-C8 118°; C6-C7-C8-C9 -36°	4.40
3	H15-O1-B2-O3 1°; O1-B2-O3-H16 -1°; O1-B2-C4-C5 -26°; C5-C6-C7-C8 115°; C6-C7-C8-C9 -36°	4.42
4	H15-O1-B2-O3 1°; O1-B2-O3-H16 -2°; O1-B2-C4-C5 94°; C5-C6-C7-C8 1°; C6-C7-C8-C9 -98°	4.47
5	H15-O1-B2-O3 -1°; O1-B2-O3-H16 1°; O1-B2-C4-C5 156°; C5-C6-C7-C8 -123°; C6-C7-C8-C9 -88°	5.18